**Computed enthalpies of isomers (isolated molecules, 298.15 K)**

C4H7NO3 (±0.8 kJ/mol)

| isomer | relative enthalpy (kJ/mol) |
| --- | --- |
| O=C(O)CC/C=N\O | 0.3 |
| O=C(O)CC/C=N/O | 0.0 |

C8H16O4S2 (±1 kJ/mol)

| isomer | relative enthalpy (kJ/mol) |
| --- | --- |
| CS(=O)(=O)[C@H]1CC[C@@H](S(C)(=O)=O)CC1 | 10.5 |
| CS(=O)(=O)[C@H]1CC[C@H](S(C)(=O)=O)CC1 | 0.0 |

C9H10ClNOSi (±2 kJ/mol)

| isomer | relative enthalpy (kJ/mol) |
| --- | --- |
| N#C[C@@](O)([SiH3])Cc1ccc(Cl)cc1 | 145.7 |
| N#CC[SiH2]OCc1ccc(Cl)cc1 | 0.0 |

C8H12N4 (±0.9 kJ/mol)

| isomer | relative enthalpy (kJ/mol) |
| --- | --- |
| C1C[C@@H]2c3n[nH]nc3CC[C@H]2N1 | 16.1 |
| C1C[C@@H]2c3n[nH]nc3CC[C@@H]2N1 | 0.0 |

C10H14ClN3OS (±3 kJ/mol)

| isomer | relative enthalpy (kJ/mol) |
| --- | --- |
| C[C@@H]1CSC[C@H](OCc2cncnn2)[C@@H]1Cl | 144.8 |
| CN[C@@](C)(O)c1ncc2c(n1)[C@](S)(Cl)CC2 | 0.0 |

C10H16O2 (±2 kJ/mol)

| isomer | relative enthalpy (kJ/mol) |
| --- | --- |
| C=CC/C=C/OCC(=C)COC | 312.7 |
| C=CCCC(=O)O[C@@H](C=C)CC | 119.5 |
| CC(=O)O[C@@H]1CC[C@@H](C2CC2)C1 | 74.1 |
| C=C[C@H]1CC[C@H](CC(=O)O)CC1 | 0.0 |

C4H6BrNO (±1.4 kJ/mol)

| isomer | relative enthalpy (kJ/mol) |
| --- | --- |
| Br[C@@H]1N[C@H]1[C@H]1CO1 | 212.0 |
| C=CC/C(Br)=N/O | 189.3 |
| CC(=O)[C@@H]1C[N@@]1Br | 170.8 |
| N=C(CBr)[C@@H]1CO1 | 131.4 |
| N=C(Br)C[C@@H]1CO1 | 120.5 |
| C=C[C@@H](Br)OC=N | 84.0 |
| CC(=O)[C@@H]1N[C@H]1Br | 83.9 |
| NC(=O)[C@@H]1C[C@H]1Br | 0.0 |

C10H11BrO (±0.9 kJ/mol)

| isomer | relative enthalpy (kJ/mol) |
| --- | --- |
| OCc1cccc(/C=C\CBr)c1 | 4.8 |
| OCc1cccc(/C=C/CBr)c1 | 0.0 |